## Reaction enthalpies from bond strengths, calculated (gas phase, 298.15 K, bond dissociation enthalpies in kJ/mol, machine-learned potential, ±1.9 kJ/mol)

CC(S)CCS + hydrogen sulfide (S) -> SCCS + CCS
Broken: C-C in CC(S)CCS 348, S-H in hydrogen sulfide (S) 380
Formed: C-S in SCCS 311, C-H in CCS 392
ΔH = 728 - 703 = 25 kJ/mol

CC(S)CCS(C)(=O)=O + bromine (BrBr) -> CS(=O)(=O)CBr + CC(S)CBr
Broken: C-C in CC(S)CCS(C)(=O)=O 386, Br-Br in bromine (BrBr) 192
Formed: C-Br in CS(=O)(=O)CBr 288, C-Br in CC(S)CBr 295
ΔH = 578 - 583 = -5 kJ/mol

CCC(C)C=[N+]=[N-] + water (O) -> methanol (CO) + CCCC=[N+]=[N-]
Broken: C-C in CCC(C)C=[N+]=[N-] 265, O-H in water (O) 496
Formed: C-O in methanol (CO) 384, C-H in CCCC=[N+]=[N-] 309
ΔH = 761 - 693 = 68 kJ/mol